Electron affinities of radicals (calculated, gas phase, 298.15 K, machine-learned potential, ±2 kJ/mol)

radical	anion	electron affinity (kJ/mol)
CS[CH]C(=O)c1cccc(CO)c1	CS[CH-]C(=O)c1cccc(CO)c1	206
CSCC(=O)c1cccc(C[O])c1	CSCC(=O)c1cccc(C[O-])c1	243
[NH]C1CCN([N+](=O)[O-])C1	[NH-]C1CCN([N+](=O)[O-])C1	156
[CH2]C(=O)OCC(C)(C)Br	[CH2-]C(=O)OCC(C)(C)Br	205